**Reaction enthalpies from bond strengths (calculated, isolated molecules, 298.15 K, bond dissociation enthalpies in kJ/mol, from a machine-learned potential, ±2 kJ/mol)**

C=CCCC(=O)O + OO (hydrogen peroxide) -> C=CO (vinyl alcohol) + O=C(O)CCO
Broken: C-C in C=CCCC(=O)O 420, O-O in OO (hydrogen peroxide) 210
Formed: C-O in C=CO (vinyl alcohol) 459, C-O in O=C(O)CCO 403
ΔH = 630 - 862 = -232 kJ/mol

COc1cccc(C(=O)NCBr)c1 + N (ammonia) -> CON + O=C(NCBr)c1ccccc1
Broken: O-C in COc1cccc(C(=O)NCBr)c1 430, N-H in N (ammonia) 449
Formed: O-N in CON 231, C-H in O=C(NCBr)c1ccccc1 473
ΔH = 879 - 704 = 175 kJ/mol